Computed conformers (isolated molecules, atoms numbered as in the SMILES, hydrogens last, ±0.1 kcal/mol):

**N#Cc1cc([N+](=O)[O-])c([N+](=O)[O-])nc1CC(F)(F)F**

{"conformer": "1", "shape": "C4-C5-N6-O7 157°; C5-C9-N10-O11 112°; N13-C14-C15-C16 -88°; C14-C15-C16-F17 -178°", "energy_above_the_lowest_kcal_per_mol": 0.00}
{"conformer": "2", "shape": "C4-C5-N6-O7 18°; C5-C9-N10-O11 -108°; N13-C14-C15-C16 4°; C14-C15-C16-F17 60°", "energy_above_the_lowest_kcal_per_mol": 1.94}

**N#Cc1cc([N+](=O)[O-])cnc1/C=N/[C@H]1CC[C@H]2CCC[C@@H]21**

{"conformer": "1", "shape": "C4-C5-N6-O7 179°; N10-C11-C12-N13 169°; C12-N13-C14-C15 121°", "energy_above_the_lowest_kcal_per_mol": 0.00}
{"conformer": "2", "shape": "C4-C5-N6-O7 -179°; N10-C11-C12-N13 -179°; C12-N13-C14-C15 124°", "energy_above_the_lowest_kcal_per_mol": 0.01}
{"conformer": "3", "shape": "C4-C5-N6-O7 -1°; N10-C11-C12-N13 161°; C12-N13-C14-C15 119°", "energy_above_the_lowest_kcal_per_mol": 0.05}
{"conformer": "4", "shape": "C4-C5-N6-O7 0°; N10-C11-C12-N13 -165°; C12-N13-C14-C15 127°", "energy_above_the_lowest_kcal_per_mol": 0.06}

**N#Cc1cc([N+](=O)[O-])cnc1/C=N\[C@H]1CC[C@H]2CCC[C@H]21**

{"conformer": "1", "shape": "C4-C5-N6-O7 0°; N10-C11-C12-N13 37°; C12-N13-C14-C15 140°", "energy_above_the_lowest_kcal_per_mol": 0.00}
{"conformer": "2", "shape": "C4-C5-N6-O7 1°; N10-C11-C12-N13 -32°; C12-N13-C14-C15 177°", "energy_above_the_lowest_kcal_per_mol": 0.00}
{"conformer": "3", "shape": "C4-C5-N6-O7 -178°; N10-C11-C12-N13 21°; C12-N13-C14-C15 75°", "energy_above_the_lowest_kcal_per_mol": 0.27}
{"conformer": "4", "shape": "C4-C5-N6-O7 1°; N10-C11-C12-N13 -115°; C12-N13-C14-C15 108°", "energy_above_the_lowest_kcal_per_mol": 0.39}
{"conformer": "5", "shape": "C4-C5-N6-O7 0°; N10-C11-C12-N13 -57°; C12-N13-C14-C15 127°", "energy_above_the_lowest_kcal_per_mol": 0.62}

**N#Cc1cc([N+](=O)[O-])cnc1/C=N\[C@H]1CC[C@H]2CCC[C@@H]21**

{"conformer": "1", "shape": "C4-C5-N6-O7 180°; N10-C11-C12-N13 -41°; C12-N13-C14-C15 107°", "energy_above_the_lowest_kcal_per_mol": 0.00}
{"conformer": "2", "shape": "C4-C5-N6-O7 179°; N10-C11-C12-N13 119°; C12-N13-C14-C15 134°", "energy_above_the_lowest_kcal_per_mol": 0.09}
{"conformer": "3", "shape": "C4-C5-N6-O7 1°; N10-C11-C12-N13 -69°; C12-N13-C14-C15 142°", "energy_above_the_lowest_kcal_per_mol": 0.64}
{"conformer": "4", "shape": "C4-C5-N6-O7 -179°; N10-C11-C12-N13 -68°; C12-N13-C14-C15 145°", "energy_above_the_lowest_kcal_per_mol": 0.67}